# Vibrations (computed, gas phase, harmonic)

## C[Si](C)(C)c1cocc1C(N)=O, C8H13NO2Si

Harmonic vibrations (cm^-1): 36, 68, 107, 117, 148, 155, 167, 183, 185, 197, 203, 211, 282, 295, 353, 381, 429, 518, 548, 615, 638, 646, 675, 685, 702, 711, 763, 769, 779, 812, 836, 867, 869, 870, 902, 1062, 1081, 1104, 1171, 1237, 1255, 1282, 1284, 1291, 1343, 1427, 1455, 1465, 1466, 1467, 1475, 1484, 1550, 1590, 1633, 1751, 3024, 3029, 3030, 3106, 3106, 3108, 3109, 3132, 3138, 3268, 3277, 3598, 3730
Zero-point energy: 522 kJ/mol
Entropy at 298.15 K (vibrations below 60 cm^-1 counted as 60): 495.1 J/(mol K)
Rotational constants (GHz): 1.087, 0.693, 0.491

## C[Si](C)(C)c1csc2cccnc12, C10H13NSSi

Harmonic vibrations (cm^-1): 41, 70, 92, 154, 160, 169, 176, 178, 190, 202, 210, 232, 285, 358, 405, 428, 493, 511, 564, 608, 634, 681, 699, 708, 708, 763, 767, 774, 793, 799, 823, 827, 867, 868, 873, 956, 989, 995, 1055, 1090, 1164, 1203, 1253, 1283, 1285, 1291, 1302, 1359, 1420, 1455, 1464, 1464, 1466, 1472, 1481, 1486, 1516, 1583, 1618, 3025, 3028, 3028, 3108, 3108, 3110, 3111, 3122, 3123, 3172, 3193, 3211, 3225
Zero-point energy: 534 kJ/mol
Entropy at 298.15 K (vibrations below 60 cm^-1 counted as 60): 492.7 J/(mol K)
Rotational constants (GHz): 1.004, 0.487, 0.365

## C[Si](C)(C)c1csnn1, C5H10N2SSi

Harmonic vibrations (cm^-1): 34, 85, 102, 154, 171, 174, 191, 191, 193, 274, 290, 386, 516, 564, 638, 670, 681, 708, 714, 767, 774, 777, 807, 868, 869, 870, 894, 965, 1090, 1232, 1282, 1290, 1291, 1297, 1448, 1456, 1461, 1462, 1468, 1471, 1479, 3027, 3030, 3031, 3110, 3112, 3114, 3116, 3119, 3120, 3251
Zero-point energy: 377 kJ/mol
Entropy at 298.15 K (vibrations below 60 cm^-1 counted as 60): 442.2 J/(mol K)
Rotational constants (GHz): 2.257, 0.712, 0.653

## C[Si](C)(C)c1n[nH]c(COC2(Cl)CC2)n1, C9H16ClN3OSi

Harmonic vibrations (cm^-1): 12, 22, 26, 56, 80, 112, 134, 139, 155, 158, 170, 184, 192, 211, 234, 256, 310, 325, 336, 385, 404, 464, 531, 592, 599, 643, 681, 700, 704, 710, 731, 759, 775, 777, 785, 862, 868, 871, 873, 926, 976, 995, 1037, 1042, 1054, 1070, 1088, 1104, 1133, 1189, 1208, 1241, 1253, 1287, 1289, 1296, 1332, 1343, 1384, 1435, 1454, 1455, 1459, 1461, 1467, 1469, 1478, 1483, 1505, 1515, 1599, 3029, 3030, 3033, 3042, 3092, 3112, 3114, 3116, 3117, 3119, 3123, 3153, 3161, 3251, 3264, 3672
Zero-point energy: 648 kJ/mol
Entropy at 298.15 K (vibrations below 60 cm^-1 counted as 60): 573.3 J/(mol K)
Rotational constants (GHz): 1.338, 0.166, 0.164

## C[Si](C)(C)c1n[nH]c(/N=C/n2nnnc2CO)n1, C8H14N8OSi

Harmonic vibrations (cm^-1): 11, 23, 46, 60, 88, 96, 123, 130, 139, 146, 157, 167, 185, 194, 200, 210, 261, 294, 300, 313, 367, 412, 423, 455, 534, 580, 623, 642, 666, 682, 703, 712, 713, 725, 747, 768, 776, 780, 786, 870, 871, 873, 895, 972, 984, 994, 1011, 1071, 1087, 1096, 1137, 1152, 1225, 1252, 1289, 1292, 1298, 1301, 1326, 1351, 1382, 1391, 1413, 1450, 1455, 1458, 1461, 1467, 1468, 1470, 1478, 1496, 1500, 1567, 1573, 1694, 3030, 3030, 3030, 3034, 3114, 3115, 3117, 3119, 3120, 3124, 3146, 3171, 3659, 3723
Zero-point energy: 639 kJ/mol
Entropy at 298.15 K (vibrations below 60 cm^-1 counted as 60): 599.1 J/(mol K)
Rotational constants (GHz): 0.915, 0.153, 0.138